# Computed heats of reaction (isolated molecules, 298.15 K, ±3 kJ/mol)

| reaction | ΔH (kJ/mol) |
| --- | --- |
| COC1CCSCC1 + chlorine, ClCl = COC1CCSC(Cl)C1 + hydrogen chloride, Cl | -123.3 |